## Conformers, calculated (gas phase, atoms numbered as in the SMILES, hydrogens last, machine-learned potential, ±0.4 kJ/mol)

### O=S(=O)(c1nnn[nH]1)[C@@H]1CC[C@H](S(=O)(=O)c2nccn2CO)NC1

conformer	shape	ΔE (kJ/mol)
1	O1-S2-C4-N5 -157°; O1-S2-C9-C10 29°; C11-C12-S13-O14 62°; C12-S13-C16-N17 -73°; C19-N20-C21-O22 -105°; S2 on C9 axial; S13 on C12 equatorial; hydrogen bond N8-H···N17 1.85 Å; hydrogen bond O22-H···O14 2.02 Å	0.0
2	O1-S2-C4-N5 42°; O1-S2-C9-C10 -36°; C11-C12-S13-O14 73°; C12-S13-C16-N17 85°; C19-N20-C21-O22 103°; S2 on C9 axial; S13 on C12 equatorial; hydrogen bond O22-H···O15 2.02 Å	14.2
3	O1-S2-C4-N5 -35°; O1-S2-C9-C10 -128°; C11-C12-S13-O14 -43°; C12-S13-C16-N17 18°; C19-N20-C21-O22 -95°; S2 on C9 axial; S13 on C12 equatorial; hydrogen bond O22-H···O14 2.05 Å	22.9
4	O1-S2-C4-N5 71°; O1-S2-C9-C10 172°; C11-C12-S13-O14 -67°; C12-S13-C16-N17 17°; C19-N20-C21-O22 -94°; S2 on C9 axial; S13 on C12 equatorial; hydrogen bond O22-H···O15 2.02 Å; hydrogen bond N23-H···N17 2.15 Å	26.5
5	O1-S2-C4-N5 49°; O1-S2-C9-C10 -51°; C11-C12-S13-O14 -176°; C12-S13-C16-N17 -11°; C19-N20-C21-O22 92°; hydrogen bond O22-H···O15 2.01 Å	30.9

### O=S(=O)(c1nnn[nH]1)N(CCO)[C@@H]1CO[C@H](C(F)F)SC1

conformer	shape	ΔE (kJ/mol)
1	O1-S2-C4-N5 -155°; O1-S2-N9-C10 -150°; S2-N9-C10-C11 -66°; N9-C10-C11-O12 -62°; C10-C11-O12-H27 95°; hydrogen bond O12-H···N5 2.02 Å	0.0
2	O1-S2-C4-N5 47°; O1-S2-N9-C10 -39°; S2-N9-C10-C11 103°; N9-C10-C11-O12 56°; C10-C11-O12-H27 -90°	12.4
3	O1-S2-C4-N5 166°; O1-S2-N9-C10 -37°; S2-N9-C10-C11 90°; N9-C10-C11-O12 177°; C10-C11-O12-H27 174°; N9 on C13 equatorial; C17 on C16 axial	16.1
4	O1-S2-C4-N5 85°; O1-S2-N9-C10 168°; S2-N9-C10-C11 -108°; N9-C10-C11-O12 51°; C10-C11-O12-H27 35°; N9 on C13 equatorial; C17 on C16 axial; hydrogen bond O12-H···O3 2.27 Å	16.7

### O=S(=O)(c1nnn[nH]1)c1nsnc1[C@@H](O)c1cccnc1

conformer	shape	ΔE (kJ/mol)
1	O1-S2-C4-N5 59°; O1-S2-C9-N10 -22°; N12-C13-C14-O15 115°; C13-C14-O15-H24 64°; C13-C14-C16-C17 47°; hydrogen bond O15-H···O3 1.93 Å	0.0
2	O1-S2-C4-N5 175°; O1-S2-C9-N10 75°; N12-C13-C14-O15 115°; C13-C14-O15-H24 65°; C13-C14-C16-C17 -139°; hydrogen bond O15-H···O3 1.94 Å	11.0
3	O1-S2-C4-N5 41°; O1-S2-C9-N10 -152°; N12-C13-C14-O15 114°; C13-C14-O15-H24 67°; C13-C14-C16-C17 -144°; hydrogen bond O15-H···O1 1.96 Å	11.0
4	O1-S2-C4-N5 -52°; O1-S2-C9-N10 173°; N12-C13-C14-O15 126°; C13-C14-O15-H24 80°; C13-C14-C16-C17 6°; hydrogen bond O15-H···O1 2.00 Å	11.2
5	O1-S2-C4-N5 -32°; O1-S2-C9-N10 33°; N12-C13-C14-O15 -15°; C13-C14-O15-H24 24°; C13-C14-C16-C17 134°; hydrogen bond O15-H···N12 2.12 Å	11.6

### O=S(=O)(c1nnnc2nnoc12)[C@@]1(CO)[C@@H]2CC[C@H]2CN1B(O)O

conformer	shape	ΔE (kJ/mol)
1	O1-S2-C4-N5 160°; O1-S2-C13-C14 -178°; S2-C13-C14-O15 71°; C13-C14-O15-H27 -64°; C20-N21-B22-O23 -174°; hydrogen bond O15-H···O3 2.07 Å	0.0
2	O1-S2-C4-N5 161°; O1-S2-C13-C14 177°; S2-C13-C14-O15 179°; C13-C14-O15-H27 166°; C20-N21-B22-O23 -169°	2.8
3	O1-S2-C4-N5 -154°; O1-S2-C13-C14 -41°; S2-C13-C14-O15 -179°; C13-C14-O15-H27 176°; C20-N21-B22-O23 -171°	13.2

### O=S(=O)(c1nnno1)[C@@H]1CCC[C@H]2CSC[C@@H]21

conformer	shape	ΔE (kJ/mol)
1	O1-S2-C4-N5 143°; O1-S2-C9-C10 92°; S2 on C9 axial; C14 on C13 equatorial; C16 on C17 equatorial	0.0
2	O1-S2-C4-N5 -154°; O1-S2-C9-C10 54°; S2 on C9 axial; C14 on C13 equatorial; C16 on C17 equatorial	6.6
3	O1-S2-C4-N5 158°; O1-S2-C9-C10 -163°; S2 on C9 axial; C14 on C13 equatorial; C16 on C17 equatorial	14.3

### O=S(=O)(c1nnno1)[C@@H]1CCC[C@H]2CSC[C@H]21

conformer	shape	ΔE (kJ/mol)
1	O1-S2-C4-N5 -101°; O1-S2-C9-C10 -51°; S2 on C9 axial; C14 on C13 equatorial; C16 on C17 axial	0.0
2	O1-S2-C4-N5 -139°; O1-S2-C9-C10 43°; S2 on C9 axial; C14 on C13 equatorial; C16 on C17 axial	2.1
3	O1-S2-C4-N5 91°; O1-S2-C9-C10 -178°; S2 on C9 equatorial; C14 on C13 axial; C16 on C17 equatorial	2.9
4	O1-S2-C4-N5 3°; O1-S2-C9-C10 98°; S2 on C9 equatorial; C14 on C13 axial; C16 on C17 equatorial	5.1
5	O1-S2-C4-N5 1°; O1-S2-C9-C10 51°; S2 on C9 axial; C14 on C13 equatorial; C16 on C17 axial	6.6